Computed conformers (gas phase, atoms numbered as in the SMILES, hydrogens last, ±0.1 kcal/mol):

N[C@@H]1N(C(=O)Oc2ccco2)C1(Cl)Cl

conformer	shape	energy above the lowest (kcal/mol)
1	H15-N1-C2-N3 36°; C2-N3-C4-O5 -39°; N3-C4-O6-C7 -179°; C4-O6-C7-C8 -5°	0.00
2	H15-N1-C2-N3 35°; C2-N3-C4-O5 -39°; N3-C4-O6-C7 -177°; C4-O6-C7-C8 -105°	0.39
3	H15-N1-C2-N3 35°; C2-N3-C4-O5 131°; N3-C4-O6-C7 -175°; C4-O6-C7-C8 -6°	0.77
4	H15-N1-C2-N3 36°; C2-N3-C4-O5 133°; N3-C4-O6-C7 -174°; C4-O6-C7-C8 -102°	1.30

N[C@@H]1N[C@@H](C(=O)O)[C@@H](F)[C@@H]1O

conformer	shape	energy above the lowest (kcal/mol)
1	H12-N1-C2-N3 -22°; N3-C4-C5-O6 6°; C4-C5-O7-H17 -178°; C8-C10-O11-H20 -137°; hydrogen bond N3-H···O6 2.23 Å; hydrogen bond O11-H···N1 1.96 Å	0.00
2	H12-N1-C2-N3 -170°; N3-C4-C5-O6 -177°; C4-C5-O7-H17 -2°; C8-C10-O11-H20 -141°; hydrogen bond O7-H···N3 1.94 Å; hydrogen bond O11-H···N1 2.13 Å	2.14
3	H12-N1-C2-N3 -22°; N3-C4-C5-O6 -170°; C4-C5-O7-H17 178°; C8-C10-O11-H20 -135°; hydrogen bond O11-H···N1 1.95 Å	2.29
4	H12-N1-C2-N3 95°; N3-C4-C5-O6 -174°; C4-C5-O7-H17 -1°; C8-C10-O11-H20 76°; hydrogen bond O7-H···N3 1.94 Å	2.99

N[C@@H]1N[C@@H](C(=O)O)[C@H](F)[C@@H]1O

conformer	shape	energy above the lowest (kcal/mol)
1	H12-N1-C2-N3 -79°; N3-C4-C5-O6 3°; C4-C5-O7-H17 179°; C8-C10-O11-H20 -96°; hydrogen bond O11-H···N1 2.05 Å	0.00
2	H12-N1-C2-N3 -165°; N3-C4-C5-O6 175°; C4-C5-O7-H17 1°; C8-C10-O11-H20 -47°; hydrogen bond O7-H···N3 1.88 Å	0.44
3	H12-N1-C2-N3 94°; N3-C4-C5-O6 165°; C4-C5-O7-H17 4°; C8-C10-O11-H20 39°; hydrogen bond O7-H···N3 1.89 Å	2.19
4	H12-N1-C2-N3 43°; N3-C4-C5-O6 97°; C4-C5-O7-H17 176°; C8-C10-O11-H20 -89°; hydrogen bond O11-H···N1 2.12 Å	2.20
5	H12-N1-C2-N3 -166°; N3-C4-C5-O6 98°; C4-C5-O7-H17 176°; C8-C10-O11-H20 -49°	3.35

N[C@@H]1N[C@@H](C(=O)O)[C@H](F)[C@H]1O

conformer	shape	energy above the lowest (kcal/mol)
1	H12-N1-C2-N3 40°; N3-C4-C5-O6 1°; C4-C5-O7-H17 -180°; C8-C10-O11-H20 170°	0.00
2	H12-N1-C2-N3 -58°; N3-C4-C5-O6 16°; C4-C5-O7-H17 -178°; C8-C10-O11-H20 71°; hydrogen bond O11-H···O6 2.22 Å	0.65
3	H12-N1-C2-N3 -162°; N3-C4-C5-O6 62°; C4-C5-O7-H17 179°; C8-C10-O11-H20 47°; hydrogen bond O11-H···O6 1.94 Å	1.30
4	H12-N1-C2-N3 -78°; N3-C4-C5-O6 163°; C4-C5-O7-H17 5°; C8-C10-O11-H20 -70°; hydrogen bond O7-H···N3 1.91 Å	1.30
5	H12-N1-C2-N3 -180°; N3-C4-C5-O6 -1°; C4-C5-O7-H17 179°; C8-C10-O11-H20 -75°	1.80

N[C@@H]1N[C@H](C(=O)O)[C@@H](F)[C@@H]1O

conformer	shape	energy above the lowest (kcal/mol)
1	H12-N1-C2-N3 -36°; N3-C4-C5-O6 -175°; C4-C5-O7-H17 -5°; C8-C10-O11-H20 -138°; hydrogen bond O7-H···N3 1.95 Å; hydrogen bond O11-H···N1 2.02 Å	0.00
2	H12-N1-C2-N3 33°; N3-C4-C5-O6 -174°; C4-C5-O7-H17 -5°; C8-C10-O11-H20 -172°; hydrogen bond O7-H···N3 1.92 Å	0.28
3	H12-N1-C2-N3 60°; N3-C4-C5-O6 -171°; C4-C5-O7-H17 -7°; C8-C10-O11-H20 70°; hydrogen bond O7-H···N3 1.91 Å	0.52
4	H12-N1-C2-N3 -165°; N3-C4-C5-O6 -2°; C4-C5-O7-H17 180°; C8-C10-O11-H20 -138°; hydrogen bond N3-H···O6 2.18 Å; hydrogen bond O11-H···N1 2.12 Å	0.74
5	H12-N1-C2-N3 23°; N3-C4-C5-O6 -17°; C4-C5-O7-H17 177°; C8-C10-O11-H20 -95°; hydrogen bond N1-H···O6 2.18 Å; hydrogen bond O11-H···N1 2.02 Å	1.02

N[C@@H]1N[C@@H](NO)Nc2cccc(Br)c21

conformer	shape	energy above the lowest (kcal/mol)
1	H15-N1-C2-N3 -66°; N3-C4-N5-O6 47°; C4-N5-O6-H21 110°	0.00
2	H15-N1-C2-N3 -159°; N3-C4-N5-O6 174°; C4-N5-O6-H21 123°	1.25
3	H15-N1-C2-N3 161°; N3-C4-N5-O6 175°; C4-N5-O6-H21 121°	1.69
4	H15-N1-C2-N3 74°; N3-C4-N5-O6 47°; C4-N5-O6-H21 110°	2.35